# Conformers (calculated, gas phase, atoms numbered as in the SMILES, hydrogens last, ±0.004 eV)

## N#CNNc1cnno1

conformer  shape                               ΔE (eV)
1          C2-N3-N4-C5 88°; N3-N4-C5-C6 17°    0.000
2          C2-N3-N4-C5 50°; N3-N4-C5-C6 17°    0.008
3          C2-N3-N4-C5 -140°; N3-N4-C5-C6 19°  0.046
4          C2-N3-N4-C5 51°; N3-N4-C5-C6 -148°  0.049

## NC(=O)[C@@H]1SCCC[C@@H]1C[C@H](c1ncsn1)C(F)F

conformer  shape                                                                                                                                                                    ΔE (eV)
1          H20-N1-C2-O3 174°; N1-C2-C4-S5 -22°; C8-C9-C10-C11 160°; C9-C10-C11-C12 -64°; C10-C11-C12-N13 -13°; C2 on C4 equatorial; C10 on C9 axial                                 0.000
2          H20-N1-C2-O3 -1°; N1-C2-C4-S5 -33°; C8-C9-C10-C11 85°; C9-C10-C11-C12 -154°; C10-C11-C12-N13 151°; C2 on C4 equatorial; C10 on C9 axial                                  0.043
3          H20-N1-C2-O3 7°; N1-C2-C4-S5 8°; C8-C9-C10-C11 -176°; C9-C10-C11-C12 -54°; C10-C11-C12-N13 134°                                                                          0.065
4          H20-N1-C2-O3 -7°; N1-C2-C4-S5 35°; C8-C9-C10-C11 -41°; C9-C10-C11-C12 -73°; C10-C11-C12-N13 -51°; C2 on C4 equatorial; C10 on C9 axial; hydrogen bond N1-H···N13 2.14 Å  0.095
5          H20-N1-C2-O3 -169°; N1-C2-C4-S5 -163°; C8-C9-C10-C11 61°; C9-C10-C11-C12 -83°; C10-C11-C12-N13 126°; C2 on C4 equatorial; C10 on C9 axial                                0.095

## NC(=O)[C@@H]1SCCC[C@H]1C[C@@H](c1ncsn1)C(F)F

conformer  shape                                                                                                                                          ΔE (eV)
1          H20-N1-C2-O3 -163°; N1-C2-C4-S5 -73°; C8-C9-C10-C11 -96°; C9-C10-C11-C12 -64°; C10-C11-C12-N13 85°; C2 on C4 equatorial; C10 on C9 equatorial  0.000
2          H20-N1-C2-O3 165°; N1-C2-C4-S5 53°; C8-C9-C10-C11 -64°; C9-C10-C11-C12 80°; C10-C11-C12-N13 41°; C2 on C4 equatorial; C10 on C9 equatorial     0.064
3          H20-N1-C2-O3 163°; N1-C2-C4-S5 60°; C8-C9-C10-C11 58°; C9-C10-C11-C12 85°; C10-C11-C12-N13 -110°; C2 on C4 equatorial; C10 on C9 equatorial    0.093
4          H20-N1-C2-O3 5°; N1-C2-C4-S5 35°; C8-C9-C10-C11 -149°; C9-C10-C11-C12 68°; C10-C11-C12-N13 44°                                                 0.136
5          H20-N1-C2-O3 -160°; N1-C2-C4-S5 -63°; C8-C9-C10-C11 57°; C9-C10-C11-C12 73°; C10-C11-C12-N13 57°                                               0.141